## Reaction enthalpies from bond strengths, computed (gas phase, 298.15 K, bond dissociation enthalpies in kJ/mol, from a machine-learned potential, ±2 kJ/mol)

CSC1CCC(=O)C(SC)C1 + Br (hydrogen bromide) -> CBr (bromomethane) + CSC1CCC(=O)C(S)C1
Broken: C-S in CSC1CCC(=O)C(SC)C1 316.1, Br-H in Br (hydrogen bromide) 364.7
Formed: C-Br in CBr (bromomethane) 293.5, S-H in CSC1CCC(=O)C(S)C1 367.8
ΔH = 680.8 - 661.3 = 19.5 kJ/mol